Computed enthalpies of isomers of C8H13NO2S (gas phase, 298.15 K, machine-learned potential, ±0.2 kcal/mol):

isomer	ΔH relative to the lowest isomer listed (kcal/mol)
CS(=O)(=O)[C@H]1CCCC[C@H]1C#N	0.0
CS(=O)(=O)[C@H]1CCCC[C@@H]1C#N	0.5